Bond lengths and angles of C[Si](C)(C)[C@]1(F)C[C@H]2[C@@H](NCC[C@@H]2C(=O)c2cnc[nH]2)O1 (calculated, gas phase, atoms numbered as in the SMILES, hydrogens last):

bond: length (Å)
C1-Si2: 1.859
Si2-C3: 1.865
Si2-C4: 1.864
Si2-C5: 1.907
C5-F6: 1.414
C5-C7: 1.533
C7-C8: 1.519
C8-C9: 1.516
C9-N10: 1.434
N10-C11: 1.469
C11-C12: 1.535
C12-C13: 1.534
C13-C14: 1.511
C14=O15: 1.221
C14-C16: 1.459
C16:C17: 1.379
C17:N18: 1.366
N18:C19: 1.320
C19:N20: 1.348
C9-O21: 1.424
O21-C5: 1.408
C13-C8: 1.528
N20:C16: 1.373

angle: value (degrees)
C1-Si2-C3: 111.6
C1-Si2-C4: 112.0
C1-Si2-C5: 107.3
C3-Si2-C4: 111.2
C3-Si2-C5: 106.7
C4-Si2-C5: 107.6
Si2-C5-F6: 107.8
Si2-C5-C7: 119.1
Si2-C5-O21: 109.5
F6-C5-C7: 106.2
F6-C5-O21: 107.2
C7-C5-O21: 106.5
C5-C7-C8: 99.6
C7-C8-C9: 100.0